## Bond lengths and angles of C#C[C@H]1C[C@H](S)CC[C@@H]1C(N)=O (calculated, gas phase, atoms numbered as in the SMILES, hydrogens last)

bond: length (Å)
- C1#C2: 1.206
- C2-C3: 1.463
- C3-C4: 1.532
- C4-C5: 1.526
- C5-S6: 1.823
- C5-C7: 1.526
- C7-C8: 1.522
- C8-C9: 1.529
- C9-C10: 1.519
- C10-N11: 1.361
- C10=O12: 1.216
- C9-C3: 1.542

angle: value (degrees)
- C1-C2-C3: 178.0
- C2-C3-C4: 110.3
- C2-C3-C9: 110.6
- C4-C3-C9: 111.1
- C3-C4-C5: 112.3
- C4-C5-S6: 113.2
- C4-C5-C7: 110.5
- S6-C5-C7: 113.3
- C5-C7-C8: 112.0
- C7-C8-C9: 111.9
- C8-C9-C10: 109.3
- C8-C9-C3: 111.0
- C10-C9-C3: 108.8
- C9-C10-N11: 116.0